Binding of pairs of molecules (calculated, gas phase, best geometry found, against the relaxed molecules far apart, machine-learned potential, ±0.4 kJ/mol)

pair                         interaction energy (kJ/mol)  closest contact
C[SiH2]C(C)(C)C with OC=O    -13                          H···H 2.11 Å
CP(C)[C@@H]1CS1 with CF      -14                          H···F 2.54 Å
c1cnc[nH]1 with CF           -18                          H···F 2.02 Å
COCB(C)C with CNC            -21                          O···H 2.15 Å
CC(=N)OCCl with c1ccoc1      -18                          H···O 2.83 Å
COCCBr with CSC              -17                          H···H 2.43 Å
c1ccoc1 with c1ccsc1         -13                          C···H 2.75 Å
O with CC(C)C                -6                           H···H 2.27 Å
O=C1CC[C@@H]1S with C1CCOC1  -31                          H···H 2.37 Å
C#C with CF                  -10                          H···F 2.24 Å
CC(C)C=N with Fc1ccccc1      -15                          H···F 2.81 Å
CF with ClC(Cl)Cl            -15                          F···H 2.25 Å